**Conformers (calculated, gas phase, atoms numbered as in the SMILES, hydrogens last, ±0.4 kJ/mol)**

O=C(/C=C\O)CCc1ccccc1

conformer	shape	energy above the lowest (kJ/mol)
1	O1-C2-C3-C4 -1°; C3-C4-O5-H16 0°; O1-C2-C6-C7 61°; C2-C6-C7-C8 64°; C6-C7-C8-C9 -91°; hydrogen bond O5-H···O1 1.66 Å	0.00
2	O1-C2-C3-C4 -1°; C3-C4-O5-H16 0°; O1-C2-C6-C7 62°; C2-C6-C7-C8 62°; C6-C7-C8-C9 80°; hydrogen bond O5-H···O1 1.67 Å	0.02
3	O1-C2-C3-C4 0°; C3-C4-O5-H16 0°; O1-C2-C6-C7 0°; C2-C6-C7-C8 180°; C6-C7-C8-C9 90°; hydrogen bond O5-H···O1 1.69 Å	0.45
4	O1-C2-C3-C4 -1°; C3-C4-O5-H16 0°; O1-C2-C6-C7 112°; C2-C6-C7-C8 -61°; C6-C7-C8-C9 95°; hydrogen bond O5-H···O1 1.68 Å	4.09
5	O1-C2-C3-C4 -2°; C3-C4-O5-H16 1°; O1-C2-C6-C7 113°; C2-C6-C7-C8 -58°; C6-C7-C8-C9 101°; hydrogen bond O5-H···O1 1.67 Å	4.22

O=C(/C=C/O)CCl

conformer	shape	energy above the lowest (kJ/mol)
1	O1-C2-C3-C4 0°; C3-C4-O5-H10 0°; O1-C2-C6-Cl7 142°	0.00
2	O1-C2-C3-C4 178°; C3-C4-O5-H10 0°; O1-C2-C6-Cl7 112°	3.11
3	O1-C2-C3-C4 -1°; C3-C4-O5-H10 180°; O1-C2-C6-Cl7 136°	3.43
4	O1-C2-C3-C4 -178°; C3-C4-O5-H10 179°; O1-C2-C6-Cl7 -113°	8.10
5	O1-C2-C3-C4 -179°; C3-C4-O5-H10 0°; O1-C2-C6-Cl7 0°	8.50

O=C(/C=C/O)C[SiH3]

conformer	shape	energy above the lowest (kJ/mol)
1	O1-C2-C3-C4 -2°; C3-C4-O5-H10 0°; O1-C2-C6-Si7 -96°	0.00
2	O1-C2-C3-C4 -177°; C3-C4-O5-H10 0°; O1-C2-C6-Si7 92°	0.62
3	O1-C2-C3-C4 180°; C3-C4-O5-H10 0°; O1-C2-C6-Si7 0°	1.51
4	O1-C2-C3-C4 0°; C3-C4-O5-H10 0°; O1-C2-C6-Si7 0°	3.27
5	O1-C2-C3-C4 0°; C3-C4-O5-H10 -180°; O1-C2-C6-Si7 -1°	5.47

O=C(/C=C/O)Cc1ccco1

conformer	shape	energy above the lowest (kJ/mol)
1	O1-C2-C3-C4 -1°; C3-C4-O5-H14 0°; O1-C2-C6-C7 -125°; C2-C6-C7-C8 88°	0.00
2	O1-C2-C3-C4 0°; C3-C4-O5-H14 0°; O1-C2-C6-C7 147°; C2-C6-C7-C8 116°	0.02
3	O1-C2-C3-C4 177°; C3-C4-O5-H14 -1°; O1-C2-C6-C7 119°; C2-C6-C7-C8 130°	3.43
4	O1-C2-C3-C4 -2°; C3-C4-O5-H14 180°; O1-C2-C6-C7 135°; C2-C6-C7-C8 117°	3.46
5	O1-C2-C3-C4 -1°; C3-C4-O5-H14 180°; O1-C2-C6-C7 -123°; C2-C6-C7-C8 88°	3.66

O=C(O)CC(=O)/C=C(/O)Cc1ccccc1

conformer	shape	energy above the lowest (kJ/mol)
1	O1-C2-O3-H17 -175°; O1-C2-C4-C5 161°; C2-C4-C5-O6 21°; C4-C5-C7-C8 179°; C7-C8-O9-H21 179°; hydrogen bond O3-H···O6 1.69 Å	0.00
2	O1-C2-O3-H17 177°; O1-C2-C4-C5 -168°; C2-C4-C5-O6 -14°; C4-C5-C7-C8 -178°; C7-C8-O9-H21 -178°; hydrogen bond O3-H···O6 1.69 Å	0.23
3	O1-C2-O3-H17 -4°; O1-C2-C4-C5 97°; C2-C4-C5-O6 1°; C4-C5-C7-C8 175°; C7-C8-O9-H21 174°	8.54
4	O1-C2-O3-H17 1°; O1-C2-C4-C5 8°; C2-C4-C5-O6 -106°; C4-C5-C7-C8 -166°; C7-C8-O9-H21 -168°	9.60
5	O1-C2-O3-H17 0°; O1-C2-C4-C5 -17°; C2-C4-C5-O6 -119°; C4-C5-C7-C8 180°; C7-C8-O9-H21 1°	10.38

O=C(O)CC(=O)/C=C(\O)Cc1ccccc1

conformer	shape	energy above the lowest (kJ/mol)
1	O1-C2-O3-H17 -174°; O1-C2-C4-C5 149°; C2-C4-C5-O6 39°; C4-C5-C7-C8 -178°; C7-C8-O9-H21 0°; hydrogen bond O3-H···O6 1.76 Å; hydrogen bond O9-H···O6 1.67 Å	0.00
2	O1-C2-O3-H17 -175°; O1-C2-C4-C5 151°; C2-C4-C5-O6 37°; C4-C5-C7-C8 -177°; C7-C8-O9-H21 1°; hydrogen bond O3-H···O6 1.76 Å; hydrogen bond O9-H···O6 1.67 Å	3.73
3	O1-C2-O3-H17 -174°; O1-C2-C4-C5 149°; C2-C4-C5-O6 40°; C4-C5-C7-C8 -178°; C7-C8-O9-H21 -1°; hydrogen bond O3-H···O6 1.77 Å; hydrogen bond O9-H···O6 1.67 Å	3.89
4	O1-C2-O3-H17 -1°; O1-C2-C4-C5 100°; C2-C4-C5-O6 139°; C4-C5-C7-C8 -179°; C7-C8-O9-H21 0°; hydrogen bond O9-H···O6 1.66 Å	4.55
5	O1-C2-O3-H17 1°; O1-C2-C4-C5 -5°; C2-C4-C5-O6 -97°; C4-C5-C7-C8 -178°; C7-C8-O9-H21 0°; hydrogen bond O9-H···O6 1.65 Å	5.54